Conformers (computed, isolated molecules, atoms numbered as in the SMILES, hydrogens last, from a machine-learned potential, ±0.004 eV)

**OCC[C@H]1S[C@H](Cl)C[C@@H]2CCCC[C@@H]21**

conformer	shape	energy above the lowest (eV)
1	H15-O1-C2-C3 -169°; O1-C2-C3-C4 64°; C2-C3-C4-S5 71°	0.000
2	H15-O1-C2-C3 174°; O1-C2-C3-C4 172°; C2-C3-C4-S5 65°	0.033
3	H15-O1-C2-C3 69°; O1-C2-C3-C4 63°; C2-C3-C4-S5 75°	0.038
4	H15-O1-C2-C3 -169°; O1-C2-C3-C4 63°; C2-C3-C4-S5 60°	0.082
5	H15-O1-C2-C3 61°; O1-C2-C3-C4 179°; C2-C3-C4-S5 169°	0.109

**OCC[C@H]1S[C@@H](Cl)C[C@H]2CCCC[C@H]21**

conformer	shape	energy above the lowest (eV)
1	H15-O1-C2-C3 -65°; O1-C2-C3-C4 -176°; C2-C3-C4-S5 -38°; C3 on C4 equatorial; Cl7 on C6 equatorial; C10 on C9 equatorial; C13 on C14 axial; C8 on C9 axial; C4 on C14 equatorial	0.000
2	H15-O1-C2-C3 62°; O1-C2-C3-C4 -87°; C2-C3-C4-S5 45°	0.161
3	H15-O1-C2-C3 -172°; O1-C2-C3-C4 63°; C2-C3-C4-S5 63°	0.162
4	H15-O1-C2-C3 168°; O1-C2-C3-C4 167°; C2-C3-C4-S5 54°	0.171
5	H15-O1-C2-C3 -171°; O1-C2-C3-C4 60°; C2-C3-C4-S5 61°	0.182